## Computed geometry (isolated molecules, Å, at the energy minimum)

33
C13H15N3O2
H 1.094 1.453 -2.837
O -0.482 -0.604 -3.869
C 0.701 0.312 -1.041
C -1.336 0.455 3.023
H 4.289 0.527 1.721
C 3.404 0.224 1.223
H 2.428 1.403 -1.674
H -1.348 -1.331 0.236
C -0.626 -1.682 -0.498
H 1.298 -2.684 -0.310
C -0.401 0.835 2.071
H -4.066 0.854 1.079
H 0.676 -2.026 1.219
H 0.657 0.850 2.297
N -0.081 -1.183 -2.872
H -1.350 -0.012 -1.734
H -1.022 0.169 4.017
H -0.353 2.193 -1.007
H -3.446 0.166 3.382
C 0.134 1.537 -0.286
C -0.451 -0.589 -1.545
C -0.843 1.192 0.796
C -3.028 0.835 1.386
C 2.471 -0.181 0.564
C 1.633 0.819 -2.135
H 0.990 2.063 0.139
H 2.090 -0.007 -2.675
N 1.414 -0.591 -0.129
O 0.627 -2.180 -2.875
C -2.681 0.451 2.674
N -2.139 1.196 0.456
H -0.999 -2.602 -0.939
C 0.747 -1.860 0.144

Structure: C#CN1CC[C@H]([N+](=O)[O-])[C@@]1(C)Cc1ccccn1